Calculated enthalpies of isomers (isolated molecules, 298.15 K)

C4H11O4PS (±0.5 kcal/mol):

| isomer | relative enthalpy (kcal/mol) |
| --- | --- |
| COS(=O)(=O)OCP(C)C | 90.0 |
| COP(OC)OC[S@@](C)=O | 75.4 |
| COP(=O)(C[S@@](C)=O)OC | 41.9 |
| COP(=O)(OC)OCSC | 15.7 |
| CSC[C@@H](O)CP(=O)(O)O | 0.0 |

C9H11NO (±0.2 kcal/mol):

| isomer | relative enthalpy (kcal/mol) |
| --- | --- |
| C=CC[C@@H]1NC(=O)[C@H]1C#CC | 0.2 |
| C=CC[C@@H]1NC(=O)[C@@H]1C#CC | 0.0 |

C10H18O5S (±0.3 kcal/mol):

| isomer | relative enthalpy (kcal/mol) |
| --- | --- |
| COC(=O)[C@@H]1[C@@H](CO)CCC[C@@H]1S(C)(=O)=O | 2.6 |
| COC(=O)[C@@H]1[C@H](CO)CCC[C@@H]1S(C)(=O)=O | 2.2 |
| COC(=O)[C@@H]1[C@H](CO)CCC[C@H]1S(C)(=O)=O | 1.0 |
| COC(=O)[C@@H]1[C@@H](CO)CCC[C@H]1S(C)(=O)=O | 0.0 |

C4H6BrFN2 (±0.4 kcal/mol):

| isomer | relative enthalpy (kcal/mol) |
| --- | --- |
| N#C[C@@](N)(CF)CBr | 2.0 |
| N#C[C@@](N)(Br)CCF | 0.0 |

C10H18F2 (±0.5 kcal/mol):

| isomer | relative enthalpy (kcal/mol) |
| --- | --- |
| CC[C@@H]1CCCCC[C@@H]1C(F)F | 8.6 |
| CC(C)(C)[C@@H]1CC[C@@H](C(F)F)C1 | 2.8 |
| CC(C)[C@H]1CC[C@H](C(F)F)CC1 | 0.0 |

C10H10BNO3 (±0.2 kcal/mol):

| isomer | relative enthalpy (kcal/mol) |
| --- | --- |
| N#Cc1ccc(/C=C(/O)CB(O)O)cc1 | 1.1 |
| N#Cc1ccc(/C=C(\O)CB(O)O)cc1 | 0.0 |

C8H7ClO4 (±0.6 kcal/mol):

| isomer | relative enthalpy (kcal/mol) |
| --- | --- |
| COC(=O)c1cc(C(C)=O)c(Cl)o1 | 4.8 |
| O=C(CCl)OC(=O)Cc1ccco1 | 0.0 |

C7H9F3O4S (±0.2 kcal/mol):

| isomer | relative enthalpy (kcal/mol) |
| --- | --- |
| CS(=O)(=O)[C@@H]1CC[C@H](OC(F)(F)F)C1=O | 0.5 |
| CS(=O)(=O)[C@@H]1CC[C@@H](OC(F)(F)F)C1=O | 0.0 |